**Tautomers, computed (gas phase, 298.15 K, machine-learned potential, ±1.4 kJ/mol)**

{"tautomer_a": "Nc1ccc(F)[nH]1", "tautomer_b": "N=C1CCC(F)=N1", "delta_h_a_to_b_kj_per_mol": -21, "delta_g_a_to_b_kj_per_mol": -20, "b_at_equilibrium": ">99"}
{"tautomer_a": "Nc1ccc(F)[nH]1", "tautomer_b": "NC1=NC(F)=CC1", "delta_h_a_to_b_kj_per_mol": -7, "delta_g_a_to_b_kj_per_mol": -4, "b_at_equilibrium": 81}
{"tautomer_a": "Nc1ccc(F)[nH]1", "tautomer_b": "NC1=CCC(F)=N1", "delta_h_a_to_b_kj_per_mol": 3, "delta_g_a_to_b_kj_per_mol": 6, "b_at_equilibrium": 9}
{"tautomer_a": "Nc1ccc(F)[nH]1", "tautomer_b": "N=C1CC=C(F)N1", "delta_h_a_to_b_kj_per_mol": 15, "delta_g_a_to_b_kj_per_mol": 18, "b_at_equilibrium": "<1"}
{"tautomer_a": "OCc1ccc(O)[nH]1", "tautomer_b": "OCC1=CCC(O)=N1", "delta_h_a_to_b_kj_per_mol": 11, "delta_g_a_to_b_kj_per_mol": 14, "b_at_equilibrium": "<1"}
{"tautomer_a": "OCc1ccc(O)[nH]1", "tautomer_b": "O=C1CC=C(CO)N1", "delta_h_a_to_b_kj_per_mol": -35, "delta_g_a_to_b_kj_per_mol": -34, "b_at_equilibrium": ">99"}